Tautomeric equilibria, calculated (gas phase, 298.15 K, machine-learned potential, ±1.7 kJ/mol):

| tautomer A | tautomer B | ΔH (A to B) (kJ/mol) | ΔG (A to B) (kJ/mol) | B at equilibrium (%) |
| --- | --- | --- | --- | --- |
| [O-][N+](O)=C1C=CCCC1 | O=[N+]([O-])C1C=CCCC1 | -20 | -20 | >99 |